Effects of one substituent, computed (gas phase, 298.15 K, ±0.6 kcal/mol):

**Bond dissociation enthalpy**

substituent     molecule                          product                                    bond dissociation enthalpy (kcal/mol)
mercapto        CC(CS)OC(=O)COC(F)(F)F            CC([CH]S)OC(=O)COC(F)(F)F + [H]            92.9
methoxy         COCC(C)OC(=O)COC(F)(F)F           CO[CH]C(C)OC(=O)COC(F)(F)F + [H]           94.4
trimethylsilyl  CC(C[Si](C)(C)C)OC(=O)COC(F)(F)F  CC([CH][Si](C)(C)C)OC(=O)COC(F)(F)F + [H]  97.7
chloro          CC(CCl)OC(=O)COC(F)(F)F           CC([CH]Cl)OC(=O)COC(F)(F)F + [H]           97.9
2-hydroxyethyl  CC(CCCO)OC(=O)COC(F)(F)F          CC([CH]CCO)OC(=O)COC(F)(F)F + [H]          99.6
H               CC(C)OC(=O)COC(F)(F)F             [CH2]C(C)OC(=O)COC(F)(F)F + [H]            103.3

substituent  molecule                     product                              bond dissociation enthalpy (kcal/mol)
amino        Nc1ccc2ccc(Cc3ccccc3)cc2n1   Nc1ccc2ccc(Cc3ccccc3)[c]c2n1 + [H]   114.7
methyl       Cc1ccc2ccc(Cc3ccccc3)cc2n1   Cc1ccc2ccc(Cc3ccccc3)[c]c2n1 + [H]   114.8
hydroxy      Oc1ccc2ccc(Cc3ccccc3)cc2n1   Oc1ccc2ccc(Cc3ccccc3)[c]c2n1 + [H]   114.8
H            c1ccc(Cc2ccc3cccnc3c2)cc1    [c]1c(Cc2ccccc2)ccc2cccnc12 + [H]    114.9
mercapto     Sc1ccc2ccc(Cc3ccccc3)cc2n1   Sc1ccc2ccc(Cc3ccccc3)[c]c2n1 + [H]   114.9
fluoro       Fc1ccc2ccc(Cc3ccccc3)cc2n1   Fc1ccc2ccc(Cc3ccccc3)[c]c2n1 + [H]   115.1
chloro       Clc1ccc2ccc(Cc3ccccc3)cc2n1  Clc1ccc2ccc(Cc3ccccc3)[c]c2n1 + [H]  115.1
bromo        Brc1ccc2ccc(Cc3ccccc3)cc2n1  Brc1ccc2ccc(Cc3ccccc3)[c]c2n1 + [H]  115.2

**Deprotonation enthalpy**

substituent     molecule                product                    deprotonation enthalpy (kcal/mol)
methylsulfonyl  C#CCNC(=O)NS(C)(=O)=O   C#CC[N-]C(=O)NS(C)(=O)=O   340.4
acetoxy         C#CCNC(=O)NOC(C)=O      C#CC[N-]C(=O)NOC(C)=O      343.4
4-fluorophenyl  C#CCNC(=O)Nc1ccc(F)cc1  C#CC[N-]C(=O)Nc1ccc(F)cc1  343.6
2-furyl         C#CCNC(=O)Nc1ccco1      C#CC[N-]C(=O)Nc1ccco1      346.1
2-oxopropyl     C#CCNC(=O)NCC(C)=O      C#CC[N-]C(=O)NCC(C)=O      349.3
propynyl        C#CCNC(=O)NC#CC         C#CC[N-]C(=O)NC#CC         351.5
benzyl          C#CCNC(=O)NCc1ccccc1    C#CC[N-]C(=O)NCc1ccccc1    351.7
methoxymethyl   C#CCNC(=O)NCOC          C#CC[N-]C(=O)NCOC          351.8